# Computed conformers (gas phase, atoms numbered as in the SMILES, hydrogens last, from a machine-learned potential, ±0.1 kcal/mol)

## c1cncc(COc2ccn[nH]2)c1

conformer: shape, energy above the lowest (kcal/mol)
1: C4-C5-C6-O7 142°; C5-C6-O7-C8 -72°; C6-O7-C8-C9 3°, 0.00
2: C4-C5-C6-O7 -89°; C5-C6-O7-C8 180°; C6-O7-C8-C9 1°, 0.24
3: C4-C5-C6-O7 -40°; C5-C6-O7-C8 -72°; C6-O7-C8-C9 0°, 0.59

## c1cncc(COc2ccncc2)c1

1: C4-C5-C6-O7 148°; C5-C6-O7-C8 -74°; C6-O7-C8-C9 -178°, 0.00
2: C4-C5-C6-O7 131°; C5-C6-O7-C8 178°; C6-O7-C8-C9 2°, 0.34
3: C4-C5-C6-O7 -30°; C5-C6-O7-C8 -74°; C6-O7-C8-C9 4°, 0.68
4: C4-C5-C6-O7 58°; C5-C6-O7-C8 -179°; C6-O7-C8-C9 180°, 0.78

## c1cncc(COc2ccsn2)c1

1: C4-C5-C6-O7 77°; C5-C6-O7-C8 80°; C6-O7-C8-C9 -175°, 0.00
2: C4-C5-C6-O7 115°; C5-C6-O7-C8 -77°; C6-O7-C8-C9 174°, 0.18
3: C4-C5-C6-O7 -112°; C5-C6-O7-C8 78°; C6-O7-C8-C9 -175°, 0.20
4: C4-C5-C6-O7 90°; C5-C6-O7-C8 180°; C6-O7-C8-C9 178°, 0.49

## c1cncc(COc2cnno2)c1

1: C4-C5-C6-O7 -74°; C5-C6-O7-C8 -73°; C6-O7-C8-C9 170°, 0.00
2: C4-C5-C6-O7 -144°; C5-C6-O7-C8 70°; C6-O7-C8-C9 -1°, 0.40
3: C4-C5-C6-O7 -95°; C5-C6-O7-C8 -180°; C6-O7-C8-C9 -178°, 0.65
4: C4-C5-C6-O7 108°; C5-C6-O7-C8 -178°; C6-O7-C8-C9 0°, 0.79
5: C4-C5-C6-O7 -42°; C5-C6-O7-C8 -71°; C6-O7-C8-C9 2°, 1.08

## c1cncc(CS[C@H]2CCC[C@H]3CCC[C@@H]32)c1

1: C4-C5-C6-S7 -119°; C5-C6-S7-C8 55°; C6-S7-C8-C9 66°; S7 on C8 equatorial; C13 on C12 equatorial; C15 on C16 equatorial, 0.00
2: C4-C5-C6-S7 -124°; C5-C6-S7-C8 66°; C6-S7-C8-C9 -80°; S7 on C8 equatorial; C13 on C12 equatorial; C15 on C16 equatorial, 1.01
3: C4-C5-C6-S7 109°; C5-C6-S7-C8 -61°; C6-S7-C8-C9 96°; S7 on C8 equatorial; C13 on C12 equatorial; C15 on C16 equatorial, 1.10
4: C4-C5-C6-S7 -65°; C5-C6-S7-C8 -60°; C6-S7-C8-C9 150°; S7 on C8 equatorial; C13 on C12 equatorial; C15 on C16 equatorial, 1.19

## c1cncc(CSc2cnnc3ccccc23)c1

1: C4-C5-C6-S7 -81°; C5-C6-S7-C8 -58°; C6-S7-C8-C9 -86°, 0.00
2: C4-C5-C6-S7 99°; C5-C6-S7-C8 -66°; C6-S7-C8-C9 -89°, 0.64
3: C4-C5-C6-S7 82°; C5-C6-S7-C8 59°; C6-S7-C8-C9 -105°, 0.82
4: C4-C5-C6-S7 -83°; C5-C6-S7-C8 -60°; C6-S7-C8-C9 104°, 0.83
5: C4-C5-C6-S7 -106°; C5-C6-S7-C8 52°; C6-S7-C8-C9 -110°, 0.91